# Calculated reaction thermochemistry (isolated molecules, 298.15 K, machine-learned potential, ±0.6 kcal/mol)

reaction: type; reaction enthalpy (kcal/mol); Gibbs energy of reaction (kcal/mol)
CSC1CCN(O)CC1 + chlorine (ClCl) -> CSC1CCN(O)C(Cl)C1 + hydrogen chloride (Cl): chlorination of a saturated carbon; -33.7; -33.1
CSC1CCN(O)CC1 + hydrogen peroxide (OO) -> CS(=O)C1CCN(O)CC1 + water (O): oxidation of the sulfur atom with hydrogen peroxide; -53.1; -51.6
CSC1CCN(O)CC1 + chlorine (ClCl) -> CSC1CCN(O)CC1Cl + hydrogen chloride (Cl): chlorination of a saturated carbon; -30.4; -29.9
CSN1CCC(C)CC1 + chlorine (ClCl) -> CSN1CCC(C)CC1Cl + hydrogen chloride (Cl): chlorination of a saturated carbon; -35.4; -34.7
CSN1CCC(S)CC1 + chlorine (ClCl) -> CSN1CCC(S)C(Cl)C1 + hydrogen chloride (Cl): chlorination of a saturated carbon; -29.7; -29.2
CSN1CCC(S)CC1 + chlorine (ClCl) -> CSN1CCC(S)(Cl)CC1 + hydrogen chloride (Cl): chlorination of a saturated carbon; -30.1; -29.2
ClN1CCCCC1 + chlorine (ClCl) -> ClC1CCCN(Cl)C1 + hydrogen chloride (Cl): chlorination of a saturated carbon; -30.6; -30.2
ClN1CCCCC1 + chlorine (ClCl) -> ClC1CCCCN1Cl + hydrogen chloride (Cl): chlorination of a saturated carbon; -28.5; -27.7